Conformers (computed, gas phase, atoms numbered as in the SMILES, hydrogens last, from a machine-learned potential, ±0.4 kJ/mol):

C=CCN(NC(C)=O)C(=O)O

conformer,shape,relative energy (kJ/mol)
1,C1-C2-C3-N4 121°; C2-C3-N4-N5 -62°; C3-N4-N5-C6 96°; N4-N5-C6-C7 173°; C3-N4-C9-O10 9°,0.00
2,C1-C2-C3-N4 -12°; C2-C3-N4-N5 -78°; C3-N4-N5-C6 -85°; N4-N5-C6-C7 -173°; C3-N4-C9-O10 -15°,0.68
3,C1-C2-C3-N4 8°; C2-C3-N4-N5 83°; C3-N4-N5-C6 89°; N4-N5-C6-C7 166°; C3-N4-C9-O10 -169°,0.97
4,C1-C2-C3-N4 -11°; C2-C3-N4-N5 -75°; C3-N4-N5-C6 -112°; N4-N5-C6-C7 14°; C3-N4-C9-O10 8°,3.41
5,C1-C2-C3-N4 -121°; C2-C3-N4-N5 -77°; C3-N4-N5-C6 -91°; N4-N5-C6-C7 -165°; C3-N4-C9-O10 -172°,4.50

CCO[C@]1([Si](C)(C)C)CCC[C@H]1Oc1cnsc1[N+](=O)[O-]

conformer,shape,relative energy (kJ/mol)
1,C1-C2-O3-C4 165°; C2-O3-C4-Si5 -67°; O3-C4-Si5-C6 -25°; C11-C12-O13-C14 -78°; C12-O13-C14-C15 -1°,0.00
2,C1-C2-O3-C4 178°; C2-O3-C4-Si5 67°; O3-C4-Si5-C6 151°; C11-C12-O13-C14 -154°; C12-O13-C14-C15 -2°,0.18
3,C1-C2-O3-C4 180°; C2-O3-C4-Si5 166°; O3-C4-Si5-C6 174°; C11-C12-O13-C14 -151°; C12-O13-C14-C15 -11°,1.92
4,C1-C2-O3-C4 -179°; C2-O3-C4-Si5 69°; O3-C4-Si5-C6 -94°; C11-C12-O13-C14 -76°; C12-O13-C14-C15 -3°,5.88